Distorted molecules, calculated positions (nm) and forces (kJ/mol/nm, ±9). Atoms in the order of the SMILES, hydrogens last

# C[C@H](O)/C=C\C(C)(C)C

Energy above the relaxed shape: 124.3 kJ/mol

| atom | x (nm) | y (nm) | z (nm) | Fx (kJ/mol/nm) | Fy (kJ/mol/nm) | Fz (kJ/mol/nm) |
| --- | --- | --- | --- | --- | --- | --- |
| C1 | 0.1554 | -0.2535 | 0.0573 | -340 | -1906 | 3037 |
| C2 | 0.0757 | -0.1830 | -0.0355 | -2471 | 3987 | -4036 |
| O3 | 0.0726 | -0.2546 | -0.1662 | 1570 | -1511 | 3350 |
| C4 | 0.1347 | -0.0362 | -0.0620 | -1350 | -1027 | 2 |
| C5 | 0.0782 | 0.0866 | -0.0478 | -3396 | -6128 | 1838 |
| C6 | -0.0602 | 0.1178 | 0.0112 | 1116 | -180 | 948 |
| C7 | -0.1722 | 0.0682 | -0.0719 | -841 | 1342 | -1933 |
| C8 | -0.0701 | 0.2671 | 0.0172 | -1247 | 964 | -96 |
| C9 | -0.0761 | 0.0654 | 0.1561 | 2823 | -2364 | -1013 |
| H10 | 0.1167 | -0.3547 | 0.0762 | -4 | 195 | -165 |
| H11 | 0.1489 | -0.2019 | 0.1552 | 300 | -173 | -494 |
| H12 | 0.2551 | -0.2660 | 0.0277 | 1434 | 134 | -437 |
| H13 | -0.0310 | -0.1655 | -0.0055 | 941 | -581 | 39 |
| H14 | 0.0366 | -0.2083 | -0.2366 | -1086 | 1812 | -1413 |
| H15 | 0.2302 | -0.0431 | -0.1100 | 591 | 107 | -35 |
| H16 | 0.1370 | 0.1594 | -0.0696 | 3276 | 4726 | -1459 |
| H17 | -0.2665 | 0.1036 | -0.0275 | 154 | -271 | -257 |
| H18 | -0.1626 | 0.1152 | -0.1750 | -314 | -506 | 1030 |
| H19 | -0.1759 | -0.0366 | -0.0878 | -12 | -998 | 93 |
| H20 | 0.0054 | 0.3080 | 0.0787 | 992 | 430 | 668 |
| H21 | -0.1655 | 0.3024 | 0.0617 | 332 | -352 | -317 |
| H22 | -0.0611 | 0.3136 | -0.0809 | -21 | -63 | -117 |
| H23 | -0.1649 | 0.0967 | 0.1978 | -1859 | 792 | 890 |
| H24 | 0.0110 | 0.0996 | 0.2158 | -604 | -206 | -150 |
| H25 | -0.0754 | -0.0505 | 0.1578 | 13 | 1780 | 26 |

# C[C@H](O)/C=C\C(=O)O

Energy above the relaxed shape: 91.0 kJ/mol

| atom | x (nm) | y (nm) | z (nm) | Fx (kJ/mol/nm) | Fy (kJ/mol/nm) | Fz (kJ/mol/nm) |
| --- | --- | --- | --- | --- | --- | --- |
| C1 | -0.2087 | -0.0369 | -0.1175 | -816 | -1409 | 651 |
| C2 | -0.0945 | 0.0110 | -0.0339 | -1558 | 81 | 2713 |
| O3 | -0.0879 | 0.1533 | -0.0530 | 848 | -431 | 926 |
| C4 | 0.0328 | -0.0635 | -0.0587 | -1070 | 2833 | 1604 |
| C5 | 0.1444 | -0.0439 | 0.0067 | 3633 | -2560 | -336 |
| C6 | 0.1620 | 0.0294 | 0.1318 | -839 | -838 | -3326 |
| O7 | 0.0874 | 0.1152 | 0.1621 | -1790 | 2514 | 1914 |
| O8 | 0.2702 | -0.0047 | 0.1895 | 2970 | 301 | 3447 |
| H9 | -0.2207 | -0.1480 | -0.1103 | 101 | 818 | 92 |
| H10 | -0.3046 | 0.0097 | -0.0912 | 454 | -70 | 97 |
| H11 | -0.1892 | -0.0158 | -0.2181 | 234 | 375 | -1598 |
| H12 | -0.1261 | -0.0120 | 0.0766 | 651 | 561 | -1554 |
| H13 | -0.0352 | 0.1861 | 0.0237 | -461 | -331 | -857 |
| H14 | 0.0380 | -0.1146 | -0.1441 | 99 | -2180 | -3098 |
| H15 | 0.2410 | -0.1033 | -0.0286 | -2063 | 1290 | 734 |
| H16 | 0.2853 | 0.0524 | 0.2712 | -394 | -953 | -1410 |

# O=C(/C=C\C(F)F)OCC1CC1

Energy above the relaxed shape: 16.0 kJ/mol

| atom | x (nm) | y (nm) | z (nm) | Fx (kJ/mol/nm) | Fy (kJ/mol/nm) | Fz (kJ/mol/nm) |
| --- | --- | --- | --- | --- | --- | --- |
| O1 | 0.0942 | 0.0755 | 0.0091 | 12 | -2 | 10 |
| C2 | -0.0217 | 0.0937 | -0.0193 | -23 | 2 | -28 |
| C3 | -0.0728 | 0.1711 | -0.1352 | -2 | -12 | 14 |
| C4 | 0.0026 | 0.2323 | -0.2266 | 18 | 18 | -12 |
| C5 | 0.1518 | 0.2368 | -0.2319 | -16 | 12 | 3 |
| F6 | 0.1917 | 0.1884 | -0.3528 | 2 | -8 | -4 |
| F7 | 0.1907 | 0.3674 | -0.2276 | 2 | -4 | 1 |
| O8 | -0.1254 | 0.0465 | 0.0512 | 1 | -9 | 18 |
| C9 | -0.0935 | -0.0346 | 0.1666 | -14 | 23 | -17 |
| C10 | -0.0930 | -0.1798 | 0.1318 | -9 | -20 | -42 |
| C11 | -0.0110 | -0.2720 | 0.2178 | -8 | -74 | -52 |
| C12 | 0.0323 | -0.2421 | 0.0771 | -338 | -1835 | -1668 |
| H13 | -0.1804 | 0.1760 | -0.1432 | -3 | -2 | 1 |
| H14 | -0.0453 | 0.2861 | -0.3075 | 2 | -3 | 2 |
| H15 | 0.2024 | 0.1823 | -0.1534 | 4 | -3 | 1 |
| H16 | 0.0031 | -0.0036 | 0.2060 | 10 | 0 | 7 |
| H17 | -0.1717 | -0.0110 | 0.2384 | 9 | -10 | -7 |
| H18 | -0.1871 | -0.2183 | 0.0952 | 2 | 2 | 10 |
| H19 | -0.0516 | -0.3695 | 0.2393 | 5 | 12 | 10 |
| H20 | 0.0462 | -0.2277 | 0.2980 | 12 | 6 | 0 |
| H21 | 0.0198 | -0.3279 | -0.0040 | 309 | 1951 | 1824 |
| H22 | 0.1173 | -0.1772 | 0.0634 | 21 | -44 | -75 |

# CP(C)C[C@H](F)C(F)F

Energy above the relaxed shape: 32.8 kJ/mol

| atom | x (nm) | y (nm) | z (nm) | Fx (kJ/mol/nm) | Fy (kJ/mol/nm) | Fz (kJ/mol/nm) |
| --- | --- | --- | --- | --- | --- | --- |
| C1 | 0.1960 | -0.0028 | -0.1138 | -1 | 2 | -6 |
| P2 | 0.0180 | 0.0286 | -0.1449 | -16 | -42 | 5 |
| C3 | -0.0255 | -0.1310 | -0.2243 | 33 | -11 | -27 |
| C4 | -0.0522 | -0.0075 | 0.0226 | 178 | 37 | -431 |
| C5 | -0.0465 | 0.1112 | 0.1152 | 250 | -563 | -1140 |
| F6 | 0.0855 | 0.1456 | 0.1417 | -239 | -77 | 132 |
| C7 | -0.1129 | 0.0784 | 0.2431 | 863 | 4322 | 3688 |
| F8 | -0.0644 | -0.0274 | 0.3060 | 143 | -1346 | -169 |
| F9 | -0.2450 | 0.0712 | 0.2319 | -922 | -722 | -600 |
| H10 | 0.2484 | -0.0045 | -0.2094 | 2 | -1 | 6 |
| H11 | 0.2119 | -0.0980 | -0.0629 | 2 | -2 | -2 |
| H12 | 0.2377 | 0.0773 | -0.0532 | 1 | 2 | 0 |
| H13 | 0.0230 | -0.1366 | -0.3217 | -6 | -9 | -1 |
| H14 | 0.0064 | -0.2163 | -0.1642 | -2 | 4 | -3 |
| H15 | -0.1331 | -0.1366 | -0.2400 | -18 | 2 | -2 |
| H16 | -0.1575 | -0.0330 | 0.0080 | -15 | 2 | -1 |
| H17 | -0.0028 | -0.0932 | 0.0686 | 14 | -13 | 14 |
| H18 | -0.0946 | 0.1984 | 0.0706 | -47 | -32 | 111 |
| H19 | -0.0941 | 0.1683 | 0.3197 | -220 | -1553 | -1573 |

# O=C(O)C/C(O)=C/C(=O)COc1ccccc1

Energy above the relaxed shape: 663.3 kJ/mol

| atom | x (nm) | y (nm) | z (nm) | Fx (kJ/mol/nm) | Fy (kJ/mol/nm) | Fz (kJ/mol/nm) |
| --- | --- | --- | --- | --- | --- | --- |
| O1 | -0.0057 | -0.3255 | 0.1197 | -767 | -500 | -451 |
| C2 | -0.0378 | -0.3047 | 0.0057 | 480 | 2460 | -239 |
| O3 | -0.1598 | -0.2412 | -0.0295 | 4960 | -1768 | -4860 |
| C4 | 0.0653 | -0.3016 | -0.1110 | -1333 | -6194 | 3757 |
| C5 | 0.1276 | -0.1800 | -0.1342 | -183 | 3107 | 2988 |
| O6 | 0.1721 | -0.1843 | -0.2521 | 3234 | 4060 | -3029 |
| C7 | 0.1383 | -0.0763 | -0.0397 | 2609 | 553 | -4137 |
| C8 | 0.2173 | 0.0444 | -0.0879 | -3795 | 51 | 3431 |
| O9 | 0.2548 | 0.0580 | -0.2013 | 1294 | -396 | -2121 |
| C10 | 0.2206 | 0.1724 | 0.0075 | -1130 | -11858 | 5169 |
| O11 | 0.1236 | 0.1548 | 0.1259 | 3439 | -359 | 200 |
| C12 | -0.0073 | 0.1617 | 0.1085 | 1842 | 908 | -1974 |
| C13 | -0.0581 | 0.1875 | -0.0075 | -5686 | 2159 | -6603 |
| C14 | -0.2202 | 0.1989 | -0.0258 | 7041 | -89 | -1094 |
| C15 | -0.2817 | 0.1737 | 0.0828 | -5583 | -2113 | 3311 |
| C16 | -0.2148 | 0.1335 | 0.2031 | -11792 | 1137 | 1589 |
| C17 | -0.0953 | 0.1535 | 0.2101 | 11600 | -1702 | 7685 |
| H18 | -0.2056 | -0.2380 | 0.0447 | -3352 | 349 | 5266 |
| H19 | 0.1525 | -0.3819 | -0.0788 | -2068 | 1828 | -706 |
| H20 | 0.0165 | -0.3451 | -0.1951 | -93 | 64 | -928 |
| H21 | 0.2219 | -0.0856 | -0.2601 | -960 | -2047 | -248 |
| H22 | 0.0934 | -0.0845 | 0.0523 | -631 | -16 | 1791 |
| H23 | 0.3125 | 0.1699 | 0.0513 | 2315 | 290 | 1389 |
| H24 | 0.1980 | 0.2503 | -0.0290 | -2677 | 9974 | -5455 |
| H25 | -0.0116 | 0.2214 | -0.1030 | 255 | -756 | 1062 |
| H26 | -0.2689 | 0.2132 | -0.1166 | -202 | 503 | -1432 |
| H27 | -0.3979 | 0.1681 | 0.0816 | 1987 | 194 | 159 |
| H28 | -0.2838 | 0.1370 | 0.2983 | 1500 | -665 | -1803 |
| H29 | -0.0253 | 0.1299 | 0.3184 | -2304 | 827 | -2724 |

# CO/C(Cc1ccccc1)=N\O

Energy above the relaxed shape: 53.3 kJ/mol

| atom | x (nm) | y (nm) | z (nm) | Fx (kJ/mol/nm) | Fy (kJ/mol/nm) | Fz (kJ/mol/nm) |
| --- | --- | --- | --- | --- | --- | --- |
| C1 | -0.1140 | 0.2264 | 0.1141 | 15 | 41 | -16 |
| O2 | -0.0432 | 0.1154 | 0.1707 | -6 | -25 | -1 |
| C3 | -0.0928 | -0.0087 | 0.1545 | -9 | -3 | 8 |
| C4 | 0.0128 | -0.1109 | 0.1251 | 7 | 10 | 8 |
| C5 | 0.0727 | -0.0889 | -0.0116 | -24 | -32 | -46 |
| C6 | 0.0111 | -0.1433 | -0.1241 | 15 | 13 | -21 |
| C7 | 0.0634 | -0.1212 | -0.2510 | 4 | 13 | 67 |
| C8 | 0.1781 | -0.0438 | -0.2667 | 161 | 106 | -82 |
| C9 | 0.2397 | 0.0112 | -0.1549 | 2965 | 2002 | -399 |
| C10 | 0.1872 | -0.0112 | -0.0281 | 192 | 144 | 64 |
| N11 | -0.2139 | -0.0487 | 0.1630 | 3 | 19 | -1 |
| O12 | -0.3029 | 0.0552 | 0.1974 | -4 | -21 | -3 |
| H13 | -0.0383 | 0.3020 | 0.0956 | -16 | -16 | 1 |
| H14 | -0.1608 | 0.1974 | 0.0203 | 0 | -6 | 0 |
| H15 | -0.1895 | 0.2635 | 0.1825 | 0 | 1 | 10 |
| H16 | 0.0901 | -0.1024 | 0.2017 | -11 | 0 | -8 |
| H17 | -0.0325 | -0.2095 | 0.1323 | 16 | 7 | -4 |
| H18 | -0.0784 | -0.2030 | -0.1120 | -8 | -8 | 1 |
| H19 | 0.0149 | -0.1642 | -0.3375 | 16 | 7 | -3 |
| H20 | 0.2189 | -0.0268 | -0.3653 | -9 | -6 | 4 |
| H21 | 0.3466 | 0.0834 | -0.1687 | -3317 | -2240 | 428 |
| H22 | 0.2348 | 0.0322 | 0.0588 | -9 | -14 | -8 |
| H23 | -0.3864 | 0.0081 | 0.2015 | 18 | 10 | 0 |

# C=C(C)C(=S)CC=O

Energy above the relaxed shape: 90.8 kJ/mol

| atom | x (nm) | y (nm) | z (nm) | Fx (kJ/mol/nm) | Fy (kJ/mol/nm) | Fz (kJ/mol/nm) |
| --- | --- | --- | --- | --- | --- | --- |
| C1 | 0.1630 | -0.0054 | 0.0084 | -2221 | 1112 | -2022 |
| C2 | 0.0491 | -0.0143 | 0.0783 | -135 | -364 | 213 |
| C3 | 0.0581 | -0.0743 | 0.2166 | -7301 | 872 | -1795 |
| C4 | -0.0841 | 0.0262 | 0.0208 | 923 | 249 | 716 |
| S5 | -0.2249 | -0.0096 | 0.0991 | 588 | 153 | -581 |
| C6 | -0.0821 | 0.1042 | -0.1108 | -228 | -3347 | 71 |
| C7 | -0.0827 | 0.0042 | -0.2273 | 1210 | -232 | 457 |
| O8 | 0.0076 | -0.0003 | -0.3080 | -630 | 85 | 94 |
| H9 | 0.1692 | 0.0318 | -0.0932 | -297 | 126 | 40 |
| H10 | 0.2507 | -0.0439 | 0.0407 | 2426 | -1011 | 1373 |
| H11 | -0.0058 | -0.1677 | 0.2220 | 155 | 1104 | -108 |
| H12 | 0.1427 | -0.1090 | 0.2435 | 6155 | -1534 | 1500 |
| H13 | 0.0151 | -0.0037 | 0.2876 | 143 | -161 | 203 |
| H14 | -0.1712 | 0.1531 | -0.1168 | -2444 | 1497 | -52 |
| H15 | -0.0043 | 0.1689 | -0.1279 | 1906 | 1312 | 63 |
| H16 | -0.1605 | -0.0734 | -0.2238 | -249 | 140 | -173 |

# CP(C)/C=C/C=C/C=C\CO

Energy above the relaxed shape: 26.6 kJ/mol

| atom | x (nm) | y (nm) | z (nm) | Fx (kJ/mol/nm) | Fy (kJ/mol/nm) | Fz (kJ/mol/nm) |
| --- | --- | --- | --- | --- | --- | --- |
| C1 | -0.2316 | 0.3120 | 0.2350 | 4 | 30 | 28 |
| P2 | -0.0540 | 0.2691 | 0.2132 | -45 | -13 | 71 |
| C3 | -0.0149 | 0.2280 | 0.3883 | -36 | 23 | 5 |
| C4 | -0.0734 | 0.1013 | 0.1479 | 1221 | 260 | -1576 |
| C5 | -0.0054 | 0.0654 | 0.0323 | -3991 | -3646 | 3558 |
| C6 | -0.0243 | -0.0727 | -0.0198 | 631 | 1170 | -233 |
| C7 | 0.0388 | -0.1125 | -0.1321 | -67 | -172 | 3 |
| C8 | 0.0238 | -0.2456 | -0.1872 | 49 | -10 | -52 |
| C9 | 0.0816 | -0.2933 | -0.2989 | -36 | -12 | 35 |
| C10 | 0.1756 | -0.2198 | -0.3887 | 7 | 3 | -16 |
| O11 | 0.2998 | -0.2885 | -0.4010 | 1 | 0 | 21 |
| H12 | -0.2861 | 0.2336 | 0.2879 | -3 | -7 | 6 |
| H13 | -0.2775 | 0.3277 | 0.1376 | -3 | 5 | -10 |
| H14 | -0.2394 | 0.4047 | 0.2919 | -7 | -1 | -6 |
| H15 | 0.0861 | 0.1878 | 0.3947 | 15 | -8 | 1 |
| H16 | -0.0850 | 0.1552 | 0.4294 | 9 | 12 | 1 |
| H17 | -0.0193 | 0.3190 | 0.4481 | 5 | -7 | 13 |
| H18 | -0.1388 | 0.0317 | 0.2005 | 120 | -98 | -220 |
| H19 | 0.0544 | 0.1293 | -0.0161 | 2099 | 2257 | -1686 |
| H20 | -0.0895 | -0.1424 | 0.0320 | 17 | 223 | 101 |
| H21 | 0.1032 | -0.0417 | -0.1828 | 5 | -3 | -15 |
| H22 | -0.0412 | -0.3121 | -0.1313 | -2 | 0 | -5 |
| H23 | 0.0616 | -0.3958 | -0.3276 | 5 | -8 | -9 |
| H24 | 0.1915 | -0.1172 | -0.3551 | 0 | 1 | -3 |
| H25 | 0.1353 | -0.2155 | -0.4898 | 4 | -2 | 8 |
| H26 | 0.3340 | -0.3023 | -0.3124 | -3 | 3 | -20 |